# Deprotonation enthalpies, calculated (gas phase, 298.15 K, machine-learned potential, ±0.02 eV)

## C#CCC(O)CF

ion formed: atom | deprotonation enthalpy (eV)
C#CCC([O-])CF: O | 15.812
[C-]#CCC(O)CF: C | 16.007

## C#CCC(O)CN=[N+]=[N-]

C#CCC([O-])CN=[N+]=[N-]: O | 15.680
[C-]#CCC(O)CN=[N+]=[N-]: C | 15.868

## C#CCC(O)CN[N+](=O)[O-]

C#CCC(O)C[N-][N+](=O)[O-]: N | 14.474
C#CCC([O-])CN[N+](=O)[O-]: O | 15.139
[C-]#CCC(O)CN[N+](=O)[O-]: C | 15.568

## C#CCC(O)CON=O

C#CCC([O-])CON=O: O | 15.632
[C-]#CCC(O)CON=O: C | 15.847

## C#CCC(O)COS(C)(=O)=O

C#CCC([O-])COS(C)(=O)=O: O | 15.186
C#CCC(O)COS([CH2-])(=O)=O: C | 15.327
[C-]#CCC(O)COS(C)(=O)=O: C | 15.757

## C#CCC(O)Cc1ccccc1

C#CCC([O-])Cc1ccccc1: O | 15.788
[C-]#CCC(O)Cc1ccccc1: C | 16.012

## C=CCC(O)CBr

C=CCC([O-])CBr: O | 15.609

## C=CCC(O)CC

C=CCC([O-])CC: O | 16.108